# Calculated geometry (isolated molecules, Å, at the energy minimum)

30
C11H12N2O3S2
H -2.6769 1.4206 -0.6066
C -2.8006 -0.6043 -0.0765
H -2.3392 -1.4673 0.3833
C 0.0298 -0.3209 0.7642
H -0.7009 -0.8737 -1.9514
S 1.6027 -1.8996 1.9470
N 1.4842 2.2309 0.0910
O 0.2151 1.3295 -1.8956
H -1.7925 2.5170 1.5345
N 1.2100 -2.2985 0.4063
H -0.0664 -2.7970 -3.2418
C 0.3797 -1.4021 -0.1289
C 0.2888 -2.6818 -2.2277
H 4.2294 -0.0577 -0.4584
H 1.3669 -3.4886 -0.9264
C -0.8487 0.8785 0.4933
H 0.6150 0.1277 2.8417
H -3.7895 -0.7277 -0.4925
C 2.5305 1.4011 -0.1258
H -1.6010 1.0419 2.4933
H 1.6683 3.2045 0.2814
C 3.4304 0.6200 -0.2909
O 1.0833 -3.6854 -1.8425
S 0.0157 1.9997 -0.6576
C -2.1841 0.5716 -0.1459
H -0.2053 2.0999 2.1873
C 0.6612 -0.5010 1.9691
C -1.1227 1.6933 1.7643
C -0.0715 -1.6119 -1.4901
O -0.6117 3.2814 -0.5980

Structure: C#CNS(=O)(=O)[C@@](C)(C=C)c1csnc1/C=C\O